**Calculated reaction energies (gas phase, 298.15 K, ±0.03 eV)**

reaction: heat of reaction (eV)
CC#CC=S + C (methane) ⇌ C#CC=S + CC (ethane): 0.377
CC#CC=S + [H][H] (hydrogen) ⇌ CC=CC=S: -1.900
CC#CC=S + ClCl (chlorine) ⇌ S=CC#CCCl + Cl (hydrogen chloride): -0.996
FC(F)(F)C1CCCC(Cl)C1 ⇌ FC(F)(F)C1CC=CCC1 + Cl (hydrogen chloride): 0.685
FC(F)(F)C1CCCC(Cl)C1 + ClCl (chlorine) ⇌ FC(F)(F)C1CC(Cl)CCC1Cl + Cl (hydrogen chloride): -1.236
FC(F)(F)C1CCCC(Cl)C1 + ClCl (chlorine) ⇌ FC(F)(F)C1CCCC(Cl)(Cl)C1 + Cl (hydrogen chloride): -1.241
FC(F)(F)C1CCCC(Cl)C1 + C (methane) ⇌ CC1CCCC(Cl)C1 + FC(F)F (fluoroform): 0.390
FC(F)(F)C1CCCC(Cl)C1 ⇌ FC(F)(F)C1C=CCCC1 + Cl (hydrogen chloride): 0.723
FC(F)(F)C1CCCC(Cl)C1 + O (water) ⇌ OC1CCCC(C(F)(F)F)C1 + Cl (hydrogen chloride): 0.232